# Vibrations, calculated (isolated molecules, harmonic)

## COc1ccc(CC(OC(C)=O)OC(C)=O)cc1, C13H16O5

Vibrational wavenumbers, cm⁻¹: 22, 30, 34, 42, 58, 61, 80, 91, 95, 118, 155, 174, 241, 246, 260, 269, 327, 348, 358, 423, 434, 468, 484, 516, 536, 572, 607, 611, 645, 650, 677, 732, 776, 826, 839, 854, 860, 943, 953, 964, 977, 1003, 1023, 1032, 1060, 1071, 1073, 1076, 1084, 1131, 1154, 1183, 1197, 1213, 1230, 1243, 1257, 1288, 1296, 1335, 1336, 1354, 1393, 1404, 1416, 1422, 1456, 1480, 1480, 1481, 1483, 1487, 1488, 1506, 1518, 1557, 1631, 1666, 1800, 1820, 3022, 3062, 3066, 3067, 3090, 3115, 3134, 3141, 3143, 3158, 3172, 3179, 3183, 3183, 3205, 3220
Zero-point energy: 721 kJ/mol
Entropy at 298.15 K (vibrations below 60 cm^-1 counted as 60): 595.4 J/(mol K)
Rotational constants (GHz): 0.705, 0.209, 0.181

## COc1ccc(C[C@H](OC(C)=O)SC)cc1, C12H16O3S

Vibrational wavenumbers, cm⁻¹: 16, 27, 39, 50, 60, 82, 94, 101, 143, 161, 187, 211, 234, 246, 265, 344, 348, 362, 423, 450, 454, 479, 533, 557, 598, 636, 647, 730, 734, 758, 820, 831, 838, 846, 882, 949, 957, 975, 979, 986, 998, 1032, 1043, 1070, 1083, 1093, 1130, 1183, 1196, 1206, 1215, 1235, 1268, 1279, 1291, 1336, 1350, 1352, 1367, 1375, 1409, 1455, 1474, 1480, 1480, 1485, 1486, 1489, 1506, 1518, 1556, 1630, 1666, 1799, 3022, 3051, 3053, 3062, 3090, 3100, 3114, 3139, 3143, 3152, 3159, 3170, 3178, 3181, 3204, 3220
Zero-point energy: 685 kJ/mol
Entropy at 298.15 K (vibrations below 60 cm^-1 counted as 60): 567.8 J/(mol K)
Rotational constants (GHz): 0.935, 0.243, 0.221

## CS[C@H](CC#N)OC(C)=O, C6H9NO2S

Vibrational wavenumbers, cm⁻¹: 43, 49, 58, 84, 105, 121, 173, 205, 216, 264, 356, 366, 396, 455, 539, 600, 645, 738, 835, 841, 938, 960, 981, 998, 1012, 1052, 1073, 1106, 1233, 1257, 1284, 1353, 1370, 1375, 1412, 1471, 1473, 1480, 1487, 1487, 1810, 2302, 3058, 3067, 3074, 3112, 3131, 3143, 3153, 3159, 3184
Zero-point energy: 383 kJ/mol
Entropy at 298.15 K (vibrations below 60 cm^-1 counted as 60): 461.2 J/(mol K)
Rotational constants (GHz): 1.256, 0.989, 0.628

## CS[C@H](CC(C)C)OC(C)=O, C8H16O2S

Vibrational wavenumbers, cm⁻¹: 32, 46, 50, 61, 78, 111, 120, 174, 205, 228, 240, 256, 265, 312, 366, 409, 429, 457, 518, 602, 639, 739, 813, 831, 860, 935, 938, 960, 973, 979, 980, 996, 1040, 1070, 1091, 1161, 1173, 1204, 1255, 1271, 1290, 1341, 1359, 1368, 1380, 1401, 1409, 1411, 1426, 1474, 1479, 1479, 1487, 1489, 1497, 1502, 1513, 1522, 1793, 3026, 3027, 3030, 3037, 3049, 3065, 3081, 3099, 3104, 3112, 3114, 3126, 3140, 3140, 3151, 3182
Zero-point energy: 610 kJ/mol
Entropy at 298.15 K (vibrations below 60 cm^-1 counted as 60): 505.7 J/(mol K)
Rotational constants (GHz): 1.063, 0.691, 0.502

## CS[C@H](CCC(=O)O)OC(C)=O, C7H12O4S

Vibrational wavenumbers, cm⁻¹: 37, 45, 58, 69, 101, 113, 128, 144, 172, 202, 233, 264, 332, 369, 435, 457, 476, 567, 596, 603, 635, 706, 739, 808, 816, 878, 923, 965, 978, 986, 1017, 1042, 1069, 1075, 1091, 1185, 1235, 1248, 1265, 1298, 1346, 1358, 1369, 1393, 1406, 1412, 1473, 1478, 1484, 1487, 1489, 1490, 1802, 1813, 3054, 3062, 3062, 3068, 3098, 3119, 3129, 3142, 3148, 3154, 3179, 3780
Zero-point energy: 503 kJ/mol
Entropy at 298.15 K (vibrations below 60 cm^-1 counted as 60): 500.8 J/(mol K)
Rotational constants (GHz): 1.107, 0.621, 0.463